Reaction enthalpies from bond strengths (calculated, gas phase, 298.15 K, bond dissociation enthalpies in kcal/mol, from a machine-learned potential, ±0.7 kcal/mol)

CC(=O)Oc1ccc2ccc([N+](=O)[O-])nc2c1 + water (O) -> CC(=O)Oc1ccc2ccc(O)nc2c1 + O=[NH+][O-]; broken C-N in CC(=O)Oc1ccc2ccc([N+](=O)[O-])nc2c1 65.5, O-H in water (O) 118.6; formed C-O in CC(=O)Oc1ccc2ccc(O)nc2c1 115.1, N-H in O=[NH+][O-] 70.4; ΔH 184.1 - 185.5 = -1.4 kcal/mol